Deprotonation enthalpies (calculated, gas phase, 298.15 K, ±2 kJ/mol)

O=C(O)c1nc(O)c[nH]1

ion formed: atom; deprotonation enthalpy (kJ/mol)
O=C(O)c1nc(O)c[n-]1: N; 1393.8
O=C([O-])c1nc(O)c[nH]1: O; 1403.4
O=C(O)c1nc([O-])c[nH]1: O; 1426.1

COC(=O)C1CC(C(=O)O)OC1=O

COC(=O)C1CC(C(=O)[O-])OC1=O: O; 1369.8
COC(=O)[C-]1CC(C(=O)O)OC1=O: C; 1422.2
COC(=O)C1C[C-](C(=O)O)OC1=O: C; 1490.4

CN(C)CNC(=O)NCS(C)(=O)=O

CN(C)CNC(=O)[N-]CS(C)(=O)=O: N; 1436.5
CN(C)C[N-]C(=O)NCS(C)(=O)=O: N; 1446.2
CN(C)CNC(=O)N[CH-]S(C)(=O)=O: C; 1494.0
[CH2-]S(=O)(=O)CNC(=O)NCN(C)C: C; 1503.6

C=CCCP(=O)(O)O

C=CCCP(=O)([O-])O: O; 1384.1

N#CC(Br)CS

N#CC(Br)C[S-]: S; 1399.3
N#C[C-](Br)CS: C; 1473.7